# Conformers (calculated, isolated molecules, atoms numbered as in the SMILES, hydrogens last, ±0.1 kcal/mol)

## CO[C@]1(OC(=O)C2CCCCC2)CCC[C@@H]1C(N)=O

{"conformer": "1", "shape": "C1-O2-C3-O4 65°; O2-C3-O4-C5 60°; C3-O4-C5-O6 4°; O4-C5-C7-C8 73°; C15-C16-C17-N18 156°; C5 on C7 equatorial; hydrogen bond N18-H···O6 2.05 Å", "relative_energy_kcal_per_mol": 0.00}
{"conformer": "2", "shape": "C1-O2-C3-O4 70°; O2-C3-O4-C5 179°; C3-O4-C5-O6 -2°; O4-C5-C7-C8 166°; C15-C16-C17-N18 -173°; C5 on C7 equatorial", "relative_energy_kcal_per_mol": 4.43}
{"conformer": "3", "shape": "C1-O2-C3-O4 -52°; O2-C3-O4-C5 -63°; C3-O4-C5-O6 6°; O4-C5-C7-C8 -163°; C15-C16-C17-N18 -135°; C5 on C7 equatorial; hydrogen bond N18-H···O2 1.96 Å", "relative_energy_kcal_per_mol": 4.98}
{"conformer": "4", "shape": "C1-O2-C3-O4 87°; O2-C3-O4-C5 -86°; C3-O4-C5-O6 1°; O4-C5-C7-C8 -74°; C15-C16-C17-N18 -180°; C5 on C7 equatorial", "relative_energy_kcal_per_mol": 4.99}
{"conformer": "5", "shape": "C1-O2-C3-O4 -53°; O2-C3-O4-C5 -59°; C3-O4-C5-O6 -4°; O4-C5-C7-C8 -73°; C15-C16-C17-N18 -31°; C5 on C7 equatorial", "relative_energy_kcal_per_mol": 6.66}

## CS[C@]12CCCCCC[C@H]1CC[C@H](CCO)C2

{"conformer": "1", "shape": "C1-S2-C3-C4 -50°; C12-C13-C14-C15 177°; C13-C14-C15-O16 -56°; C14-C15-O16-H43 -177°; S2 on C3 equatorial; C4 on C3 axial; C9 on C10 equatorial; C14 on C13 equatorial", "relative_energy_kcal_per_mol": 0.00}
{"conformer": "2", "shape": "C1-S2-C3-C4 -52°; C12-C13-C14-C15 64°; C13-C14-C15-O16 174°; C14-C15-O16-H43 175°; S2 on C3 equatorial; C4 on C3 axial; C9 on C10 equatorial; C14 on C13 equatorial", "relative_energy_kcal_per_mol": 0.71}
{"conformer": "3", "shape": "C1-S2-C3-C4 -62°; C12-C13-C14-C15 69°; C13-C14-C15-O16 63°; C14-C15-O16-H43 -67°; S2 on C3 axial; C4 on C3 equatorial; C9 on C10 axial; C14 on C13 axial", "relative_energy_kcal_per_mol": 1.34}
{"conformer": "4", "shape": "C1-S2-C3-C4 177°; C12-C13-C14-C15 175°; C13-C14-C15-O16 81°; C14-C15-O16-H43 179°; S2 on C3 equatorial; C4 on C3 axial; C9 on C10 equatorial; C14 on C13 equatorial", "relative_energy_kcal_per_mol": 1.74}
{"conformer": "5", "shape": "C1-S2-C3-C4 -57°; C12-C13-C14-C15 87°; C13-C14-C15-O16 -65°; C14-C15-O16-H43 -179°; S2 on C3 axial; C4 on C3 equatorial; C9 on C10 axial; C14 on C13 axial", "relative_energy_kcal_per_mol": 1.92}

## CS[C@]12CCCCCC[C@H]1CC[C@@H](CCO)C2

{"conformer": "1", "shape": "C1-S2-C3-C4 -72°; C12-C13-C14-C15 -152°; C13-C14-C15-O16 -62°; C14-C15-O16-H43 -176°; S2 on C3 axial; C4 on C3 equatorial; C9 on C10 axial; C14 on C13 equatorial", "relative_energy_kcal_per_mol": 0.00}
{"conformer": "2", "shape": "C1-S2-C3-C4 -71°; C12-C13-C14-C15 -61°; C13-C14-C15-O16 -56°; C14-C15-O16-H43 -61°; S2 on C3 axial; C4 on C3 equatorial; C9 on C10 axial; C14 on C13 equatorial", "relative_energy_kcal_per_mol": 0.12}
{"conformer": "3", "shape": "C1-S2-C3-C4 -75°; C12-C13-C14-C15 -178°; C13-C14-C15-O16 54°; C14-C15-O16-H43 61°; S2 on C3 axial; C4 on C3 equatorial; C9 on C10 axial; C14 on C13 equatorial", "relative_energy_kcal_per_mol": 2.47}
{"conformer": "4", "shape": "C1-S2-C3-C4 -75°; C12-C13-C14-C15 -62°; C13-C14-C15-O16 -61°; C14-C15-O16-H43 64°; S2 on C3 axial; C4 on C3 equatorial; C9 on C10 axial; C14 on C13 equatorial", "relative_energy_kcal_per_mol": 3.26}
{"conformer": "5", "shape": "C1-S2-C3-C4 95°; C12-C13-C14-C15 -65°; C13-C14-C15-O16 74°; C14-C15-O16-H43 61°; S2 on C3 axial; C4 on C3 equatorial; C9 on C10 axial; C14 on C13 equatorial", "relative_energy_kcal_per_mol": 3.28}

## CS[C@]12CCCCCC[C@@H]1CC[C@H](CCO)C2

{"conformer": "1", "shape": "C1-S2-C3-C4 -51°; C12-C13-C14-C15 -179°; C13-C14-C15-O16 -61°; C14-C15-O16-H43 63°", "relative_energy_kcal_per_mol": 0.00}
{"conformer": "2", "shape": "C1-S2-C3-C4 -72°; C12-C13-C14-C15 167°; C13-C14-C15-O16 -60°; C14-C15-O16-H43 -63°", "relative_energy_kcal_per_mol": 0.07}
{"conformer": "3", "shape": "C1-S2-C3-C4 -69°; C12-C13-C14-C15 61°; C13-C14-C15-O16 -179°; C14-C15-O16-H43 -58°", "relative_energy_kcal_per_mol": 0.18}
{"conformer": "4", "shape": "C1-S2-C3-C4 40°; C12-C13-C14-C15 -179°; C13-C14-C15-O16 -58°; C14-C15-O16-H43 -177°", "relative_energy_kcal_per_mol": 0.30}
{"conformer": "5", "shape": "C1-S2-C3-C4 -173°; C12-C13-C14-C15 60°; C13-C14-C15-O16 59°; C14-C15-O16-H43 64°", "relative_energy_kcal_per_mol": 1.07}

## C(=N\c1cccc2ccccc12)/c1nn[nH]n1

{"conformer": "1", "shape": "C1-N2-C3-C4 -45°; N2-C1-C13-N14 -179°", "relative_energy_kcal_per_mol": 0.00}
{"conformer": "2", "shape": "C1-N2-C3-C4 -115°; N2-C1-C13-N14 180°", "relative_energy_kcal_per_mol": 2.31}
{"conformer": "3", "shape": "C1-N2-C3-C4 117°; N2-C1-C13-N14 -1°", "relative_energy_kcal_per_mol": 2.77}

## O=C(/C=C/S)OCOC(F)(F)F

{"conformer": "1", "shape": "O1-C2-C3-C4 1°; C3-C4-S5-H15 0°; O1-C2-O6-C7 0°; C2-O6-C7-O8 180°; O6-C7-O8-C9 90°", "relative_energy_kcal_per_mol": 0.00}
{"conformer": "2", "shape": "O1-C2-C3-C4 0°; C3-C4-S5-H15 180°; O1-C2-O6-C7 0°; C2-O6-C7-O8 177°; O6-C7-O8-C9 91°", "relative_energy_kcal_per_mol": 0.24}
{"conformer": "3", "shape": "O1-C2-C3-C4 -178°; C3-C4-S5-H15 0°; O1-C2-O6-C7 2°; C2-O6-C7-O8 -179°; O6-C7-O8-C9 -88°", "relative_energy_kcal_per_mol": 0.35}
{"conformer": "4", "shape": "O1-C2-C3-C4 -178°; C3-C4-S5-H15 -179°; O1-C2-O6-C7 2°; C2-O6-C7-O8 177°; O6-C7-O8-C9 -85°", "relative_energy_kcal_per_mol": 0.70}

17
O=C(/C=C/S)OCOC(F)(F)F conformer 1, 0.00 kcal/mol
O -1.544 0.316 -1.214
C -0.402 0.024 -0.955
C 0.758 0.153 -1.846
C 0.578 0.666 -3.069
S 1.774 0.927 -4.294
O -0.032 -0.481 0.243
C -1.109 -0.620 1.156
O -0.576 -1.154 2.340
C -0.149 -0.254 3.248
F 0.787 0.561 2.765
F 0.351 -0.919 4.270
F -1.144 0.519 3.691
H 1.719 -0.170 -1.475
H -0.418 0.970 -3.367
H 2.820 0.463 -3.600
H -1.826 -1.342 0.782
H -1.586 0.342 1.326

17
O=C(/C=C/S)OCOC(F)(F)F conformer 2, 0.24 kcal/mol
O -1.274 0.593 1.209
C -0.460 -0.185 0.771
C -0.423 -1.633 1.003
C -1.374 -2.186 1.766
S -1.444 -3.885 2.116
O 0.563 0.203 -0.022
C 0.580 1.598 -0.282
O 1.724 1.854 -1.053
C 1.553 1.802 -2.389
F 1.043 0.643 -2.799
F 0.729 2.761 -2.822
F 2.729 1.975 -2.954
H 0.374 -2.201 0.546
H -2.142 -1.552 2.189
H -2.540 -3.832 2.876
H -0.331 1.896 -0.798
H 0.693 2.150 0.644

17
O=C(/C=C/S)OCOC(F)(F)F conformer 3, 0.35 kcal/mol
O -2.004 1.304 -0.062
C -1.365 0.290 -0.203
C -1.944 -1.057 -0.232
C -1.196 -2.161 -0.358
S -1.754 -3.802 -0.397
O -0.020 0.295 -0.350
C 0.554 1.589 -0.285
O 1.935 1.433 -0.483
C 2.668 1.195 0.624
F 3.921 1.037 0.251
F 2.273 0.105 1.279
F 2.607 2.210 1.490
H -3.019 -1.088 -0.137
H -0.121 -2.078 -0.447
H -3.058 -3.529 -0.264
H 0.334 2.052 0.674
H 0.191 2.204 -1.100

17
O=C(/C=C/S)OCOC(F)(F)F conformer 4, 0.70 kcal/mol
O 0.145 -2.133 -1.330
C -0.423 -1.341 -0.617
C -1.878 -1.230 -0.493
C -2.468 -0.309 0.281
S -4.196 -0.171 0.420
O 0.246 -0.452 0.155
C 1.655 -0.516 0.001
O 2.206 0.495 0.803
C 2.286 1.721 0.246
F 2.999 1.714 -0.883
F 2.879 2.518 1.112
F 1.093 2.230 -0.054
H -2.440 -1.940 -1.083
H -1.870 0.387 0.850
H -4.192 0.875 1.249
H 1.925 -0.395 -1.045
H 2.034 -1.455 0.389